Bonds broken and formed, computed (isolated molecules, 298.15 K, bond dissociation enthalpies in kJ/mol, ±3 kJ/mol):

CNS(=O)(=O)c1cccc(S(C)(=O)=O)c1 + chloromethane, CCl → CNS(C)(=O)=O + CS(=O)(=O)c1cccc(Cl)c1: ΔH -9.4 kJ/mol
  broken: S-C in CNS(=O)(=O)c1cccc(S(C)(=O)=O)c1 354.2, C-Cl in chloromethane, CCl 349.7
  formed: S-C in CNS(C)(=O)=O 310.2, C-Cl in CS(=O)(=O)c1cccc(Cl)c1 403.1

COC(=O)CNS(=O)(=O)c1cccc(C#N)c1 + chloromethane, CCl → CCNS(=O)(=O)c1cccc(C#N)c1 + COC(=O)Cl: ΔH 7.4 kJ/mol
  broken: C-C in COC(=O)CNS(=O)(=O)c1cccc(C#N)c1 377.0, C-Cl in chloromethane, CCl 349.7
  formed: C-C in CCNS(=O)(=O)c1cccc(C#N)c1 359.6, C-Cl in COC(=O)Cl 359.7